Conformers, calculated (isolated molecules, atoms numbered as in the SMILES, hydrogens last, from a machine-learned potential, ±0.1 kcal/mol)

**CS[C@H]1C[C@H](OC(C)C)[C@H](C)C[C@]1(S)[C@H](N)P(C)C**

conformer: shape, energy above the lowest (kcal/mol)
1: C1-S2-C3-C4 127°; C4-C5-O6-C7 117°; C5-O6-C7-C8 -72°; C12-C13-S14-H40 177°; C12-C13-C15-N16 63°; S2 on C3 equatorial; O6 on C5 axial; C11 on C10 equatorial; S14 on C13 axial; C15 on C13 equatorial, 0.00
2: C1-S2-C3-C4 -39°; C4-C5-O6-C7 113°; C5-O6-C7-C8 -71°; C12-C13-S14-H40 -76°; C12-C13-C15-N16 59°; S2 on C3 equatorial; O6 on C5 axial; C11 on C10 equatorial; S14 on C13 axial; C15 on C13 equatorial, 1.23
3: C1-S2-C3-C4 116°; C4-C5-O6-C7 60°; C5-O6-C7-C8 62°; C12-C13-S14-H40 171°; C12-C13-C15-N16 -163°; S2 on C3 equatorial; O6 on C5 axial; C11 on C10 equatorial; S14 on C13 axial; C15 on C13 equatorial, 3.96
4: C1-S2-C3-C4 131°; C4-C5-O6-C7 165°; C5-O6-C7-C8 -77°; C12-C13-S14-H40 66°; C12-C13-C15-N16 -172°; S2 on C3 axial; O6 on C5 equatorial; C11 on C10 axial; S14 on C13 equatorial; C15 on C13 axial, 4.63
5: C1-S2-C3-C4 -29°; C4-C5-O6-C7 86°; C5-O6-C7-C8 84°; C12-C13-S14-H40 175°; C12-C13-C15-N16 -57°; S2 on C3 equatorial; O6 on C5 axial; C11 on C10 equatorial; S14 on C13 axial; C15 on C13 equatorial, 5.52

**CS[C@H]1C[C@H](OC(C)C)[C@H](C)C[C@@]1(S)[C@@H](N)P(C)C**

1: C1-S2-C3-C4 81°; C4-C5-O6-C7 87°; C5-O6-C7-C8 84°; C12-C13-S14-H40 -158°; C12-C13-C15-N16 -178°; S2 on C3 equatorial; O6 on C5 axial; C11 on C10 equatorial; S14 on C13 equatorial; C15 on C13 axial, 0.00
2: C1-S2-C3-C4 117°; C4-C5-O6-C7 86°; C5-O6-C7-C8 83°; C12-C13-S14-H40 43°; C12-C13-C15-N16 171°; S2 on C3 axial; O6 on C5 equatorial; C11 on C10 axial; S14 on C13 axial; C15 on C13 equatorial, 3.84
3: C1-S2-C3-C4 127°; C4-C5-O6-C7 119°; C5-O6-C7-C8 165°; C12-C13-S14-H40 69°; C12-C13-C15-N16 -51°; S2 on C3 equatorial; O6 on C5 axial; C11 on C10 equatorial; S14 on C13 equatorial; C15 on C13 axial, 5.75
4: C1-S2-C3-C4 56°; C4-C5-O6-C7 155°; C5-O6-C7-C8 157°; C12-C13-S14-H40 161°; C12-C13-C15-N16 177°; S2 on C3 axial; O6 on C5 equatorial; C11 on C10 axial; S14 on C13 axial; C15 on C13 equatorial, 6.43
5: C1-S2-C3-C4 76°; C4-C5-O6-C7 75°; C5-O6-C7-C8 -113°; C12-C13-S14-H40 168°; C12-C13-C15-N16 177°, 6.96

**CS[C@H]1C[C@H](OC(C)C)[C@@H](C)C[C@]1(S)[C@H](N)P(C)C**

1: C1-S2-C3-C4 138°; C4-C5-O6-C7 102°; C5-O6-C7-C8 69°; C12-C13-S14-H40 -54°; C12-C13-C15-N16 -169°; S2 on C3 axial; O6 on C5 equatorial; C11 on C10 equatorial; S14 on C13 equatorial; C15 on C13 axial, 0.00
2: C1-S2-C3-C4 63°; C4-C5-O6-C7 76°; C5-O6-C7-C8 -111°; C12-C13-S14-H40 167°; C12-C13-C15-N16 58°, 2.12
3: C1-S2-C3-C4 -84°; C4-C5-O6-C7 115°; C5-O6-C7-C8 -70°; C12-C13-S14-H40 107°; C12-C13-C15-N16 -174°; S2 on C3 axial; O6 on C5 equatorial; C11 on C10 equatorial; S14 on C13 equatorial; C15 on C13 axial, 2.28
4: C1-S2-C3-C4 -38°; C4-C5-O6-C7 81°; C5-O6-C7-C8 -152°; C12-C13-S14-H40 -164°; C12-C13-C15-N16 -64°; S2 on C3 equatorial; O6 on C5 axial; C11 on C10 axial; S14 on C13 axial; C15 on C13 equatorial, 2.94
5: C1-S2-C3-C4 75°; C4-C5-O6-C7 73°; C5-O6-C7-C8 79°; C12-C13-S14-H40 -48°; C12-C13-C15-N16 59°, 3.08

**CS[C@H]1C[C@](OC(F)(F)F)(/C(=N/O)[Si](C)(C)C)OC[C@H]1Cl**

1: C1-S2-C3-C4 144°; C4-C5-O6-C7 170°; C5-O6-C7-F8 31°; C4-C5-C11-N12 91°; C11-N12-O13-H28 -178°; S2 on C3 axial; O6 on C5 axial; C11 on C5 equatorial; Cl21 on C20 equatorial, 0.00
2: C1-S2-C3-C4 179°; C4-C5-O6-C7 -71°; C5-O6-C7-F8 173°; C4-C5-C11-N12 2°; C11-N12-O13-H28 -179°, 0.40
3: C1-S2-C3-C4 179°; C4-C5-O6-C7 166°; C5-O6-C7-F8 43°; C4-C5-C11-N12 -102°; C11-N12-O13-H28 178°, 1.39
4: C1-S2-C3-C4 -41°; C4-C5-O6-C7 167°; C5-O6-C7-F8 43°; C4-C5-C11-N12 -102°; C11-N12-O13-H28 178°, 2.02
5: C1-S2-C3-C4 177°; C4-C5-O6-C7 77°; C5-O6-C7-F8 63°; C4-C5-C11-N12 2°; C11-N12-O13-H28 -179°, 2.30

**CS[C@H]1C[C@](OC(F)(F)F)(/C(=N\O)[Si](C)(C)C)OC[C@H]1Cl**

1: C1-S2-C3-C4 42°; C4-C5-O6-C7 175°; C5-O6-C7-F8 -79°; C4-C5-C11-N12 66°; C11-N12-O13-H28 179°; S2 on C3 axial; O6 on C5 axial; C11 on C5 equatorial; Cl21 on C20 equatorial, 0.00
2: C1-S2-C3-C4 178°; C4-C5-O6-C7 170°; C5-O6-C7-F8 44°; C4-C5-C11-N12 63°; C11-N12-O13-H28 -180°, 1.08
3: C1-S2-C3-C4 70°; C4-C5-O6-C7 -74°; C5-O6-C7-F8 -66°; C4-C5-C11-N12 32°; C11-N12-O13-H28 177°; S2 on C3 axial; O6 on C5 axial; C11 on C5 equatorial; Cl21 on C20 equatorial, 4.30
4: C1-S2-C3-C4 78°; C4-C5-O6-C7 157°; C5-O6-C7-F8 -79°; C4-C5-C11-N12 -92°; C11-N12-O13-H28 -179°, 5.02

**CS[C@H]1C[C@@](OC(F)(F)F)(/C(=N/O)[Si](C)(C)C)OC[C@@H]1Cl**

1: C1-S2-C3-C4 145°; C4-C5-O6-C7 56°; C5-O6-C7-F8 45°; C4-C5-C11-N12 3°; C11-N12-O13-H28 180°; S2 on C3 equatorial; O6 on C5 axial; C11 on C5 equatorial; Cl21 on C20 equatorial, 0.00
2: C1-S2-C3-C4 -71°; C4-C5-O6-C7 54°; C5-O6-C7-F8 43°; C4-C5-C11-N12 2°; C11-N12-O13-H28 179°; S2 on C3 equatorial; O6 on C5 axial; C11 on C5 equatorial; Cl21 on C20 equatorial, 0.61
3: C1-S2-C3-C4 147°; C4-C5-O6-C7 -173°; C5-O6-C7-F8 -22°; C4-C5-C11-N12 -95°; C11-N12-O13-H28 178°; S2 on C3 equatorial; O6 on C5 axial; C11 on C5 equatorial; Cl21 on C20 equatorial, 1.63
4: C1-S2-C3-C4 65°; C4-C5-O6-C7 -172°; C5-O6-C7-F8 -25°; C4-C5-C11-N12 -93°; C11-N12-O13-H28 177°; S2 on C3 equatorial; O6 on C5 axial; C11 on C5 equatorial; Cl21 on C20 equatorial, 2.17